Torsional energies (computed, gas phase, the rest relaxed at each angle, atoms numbered as in the SMILES, hydrogens last, machine-learned potential, ±0.1 kcal/mol):

CSC1C=CC=CC=C1:

| C1-S2-C3-C4 angle (degrees) | relative energy (kcal/mol) |
| --- | --- |
| 0 | 4.3 |
| 15 | 3.6 |
| 30 | 2.5 |
| 45 | 1.5 |
| 60 | 0.0 |
| 75 | 0.1 |
| 90 | 1.8 |
| 105 | 3.1 |
| 120 | 3.4 |
| 135 | 2.9 |
| 150 | 2.0 |
| 165 | 1.2 |
| 180 | 1.1 |
| 195 | 1.2 |
| 210 | 2.0 |
| 225 | 2.9 |
| 240 | 3.4 |
| 255 | 3.1 |
| 270 | 1.8 |
| 285 | 0.1 |
| 300 | 0.0 |
| 315 | 1.5 |
| 330 | 2.5 |
| 345 | 3.6 |

CO/C=C/C=O:

| C3-C4-C5-O6 angle (degrees) | relative energy (kcal/mol) |
| --- | --- |
| 0 | 1.9 |
| 15 | 2.1 |
| 30 | 3.0 |
| 45 | 4.6 |
| 60 | 6.7 |
| 75 | 9.0 |
| 90 | 10.5 |
| 105 | 9.5 |
| 120 | 6.8 |
| 135 | 4.0 |
| 150 | 1.8 |
| 165 | 0.5 |
| 180 | 0.0 |
| 195 | 0.5 |
| 210 | 1.8 |
| 225 | 4.0 |
| 240 | 6.8 |
| 255 | 9.5 |
| 270 | 10.5 |
| 285 | 9.0 |
| 300 | 6.7 |
| 315 | 4.6 |
| 330 | 3.0 |
| 345 | 2.1 |